Calculated electron affinities of radicals (isolated molecules, 298.15 K, ±0.5 kcal/mol)

radical	anion	electron affinity (kcal/mol)
CC([CH]C#N)[N+](=O)[O-]	CC([CH-]C#N)[N+](=O)[O-]	55.9